## Calculated heats of reaction (gas phase, 298.15 K, ±0.4 to 1.1 kcal/mol)

{"reaction": "CC(C)(C)CCBr + hydrogen chloride (Cl) → CC(C)(C)CCCl + hydrogen bromide (Br)", "delta_h_kcal_per_mol": 2.3}
{"reaction": "CC(C)(C)CCBr + chlorine (ClCl) → CC(C)(C)C(Cl)CBr + hydrogen chloride (Cl)", "delta_h_kcal_per_mol": -28.7}
{"reaction": "CC(C)(C)CCBr → C=CC(C)(C)C + hydrogen bromide (Br)", "delta_h_kcal_per_mol": 16.5}
{"reaction": "CC(C)(C)CCBr + chlorine (ClCl) → CC(C)(C)CC(Cl)Br + hydrogen chloride (Cl)", "delta_h_kcal_per_mol": -25.0}
{"reaction": "CC(C)(C)CCBr + methane (C) → isobutane (CC(C)C) + CCCBr", "delta_h_kcal_per_mol": 4.0}
{"reaction": "CC(C)(C)CCBr + ammonia (N) → CC(C)(C)CCN + hydrogen bromide (Br)", "delta_h_kcal_per_mol": 6.3}
{"reaction": "NC(=O)c1ccc2c(S)c[nH]c2c1 + chlorine (ClCl) → NC(=O)c1ccc2c(S)c[nH]c2c1Cl + hydrogen chloride (Cl)", "delta_h_kcal_per_mol": -26.8}
{"reaction": "NC(=O)c1ccc2c(S)c[nH]c2c1 + methane (C) → Cc1ccc2c(S)c[nH]c2c1 + formamide (NC=O)", "delta_h_kcal_per_mol": 9.5}
{"reaction": "NC(=O)c1ccc2c(S)c[nH]c2c1 + chlorine (ClCl) → NC(=O)c1ccc2c(S)c(Cl)[nH]c2c1 + hydrogen chloride (Cl)", "delta_h_kcal_per_mol": -27.2}
{"reaction": "NC(=O)c1ccc2c(S)c[nH]c2c1 + water (O) → ammonia (N) + O=C(O)c1ccc2c(S)c[nH]c2c1", "delta_h_kcal_per_mol": -0.1}
{"reaction": "NC(=O)c1ccc2c(S)c[nH]c2c1 + nitric acid (O[N+](=O)[O-]) → NC(=O)c1ccc2c(S)c[nH]c2c1[N+](=O)[O-] + water (O)", "delta_h_kcal_per_mol": -26.4}
{"reaction": "NC(=O)c1ccc2c(S)c[nH]c2c1 + nitric acid (O[N+](=O)[O-]) → NC(=O)c1ccc2c(S)c([N+](=O)[O-])[nH]c2c1 + water (O)", "delta_h_kcal_per_mol": -29.0}
{"reaction": "CC(C)CC=Cc1cccc(C(=O)O)c1 → CC(C)CC=Cc1ccccc1 + carbon dioxide (O=C=O)", "delta_h_kcal_per_mol": -3.7}
{"reaction": "CC(C)CC=Cc1cccc(C(=O)O)c1 + methanol (CO) → COC(=O)c1cccc(C=CCC(C)C)c1 + water (O)", "delta_h_kcal_per_mol": -4.9}
{"reaction": "CC(C)CC=Cc1cccc(C(=O)O)c1 + methane (C) → isobutane (CC(C)C) + CC=Cc1cccc(C(=O)O)c1", "delta_h_kcal_per_mol": 2.8}
{"reaction": "CC(C)CC=Cc1cccc(C(=O)O)c1 + hydrogen bromide (Br) → CC(C)CC(Br)Cc1cccc(C(=O)O)c1", "delta_h_kcal_per_mol": -15.4}
{"reaction": "CC(C)CC=Cc1cccc(C(=O)O)c1 + hydrogen chloride (Cl) → CC(C)CC(Cl)Cc1cccc(C(=O)O)c1", "delta_h_kcal_per_mol": -13.4}
{"reaction": "CC(C)CC=Cc1cccc(C(=O)O)c1 + water (O) → CC(C)CC(O)Cc1cccc(C(=O)O)c1", "delta_h_kcal_per_mol": -8.7}
{"reaction": "CC(C)CC=Cc1cccc(C(=O)O)c1 + nitric acid (O[N+](=O)[O-]) → CC(C)CC=Cc1ccc([N+](=O)[O-])c(C(=O)O)c1 + water (O)", "delta_h_kcal_per_mol": -23.1}
{"reaction": "CC(C)CC=Cc1cccc(C(=O)O)c1 + hydrogen chloride (Cl) → CC(C)CCC(Cl)c1cccc(C(=O)O)c1", "delta_h_kcal_per_mol": -11.5}
{"reaction": "NC=CCBr + hydrogen chloride (Cl) → NC=CCCl + hydrogen bromide (Br)", "delta_h_kcal_per_mol": 3.1}
{"reaction": "NC=CCBr + 1,3-butadiene (C=CC=C) → NC1CC=CCC1CBr", "delta_h_kcal_per_mol": -35.8}
{"reaction": "NC=CCBr + ammonia (N) → NC=CCN + hydrogen bromide (Br)", "delta_h_kcal_per_mol": 5.9}
{"reaction": "NC=CCBr + methane (C) → C=CN + bromoethane (CCBr)", "delta_h_kcal_per_mol": 5.6}
{"reaction": "NC=CCBr + hydrogen chloride (Cl) → NCC(Cl)CBr", "delta_h_kcal_per_mol": -9.7}
{"reaction": "NC=CCBr + hydrogen bromide (Br) → NC(Br)CCBr", "delta_h_kcal_per_mol": -16.3}
{"reaction": "NC=CCBr + bromine (BrBr) → NC(Br)C(Br)CBr", "delta_h_kcal_per_mol": -25.2}
{"reaction": "C=COC(C=CC#N)c1ccc(F)cc1 + hydrogen ([H][H]) → C=COC(CCC#N)c1ccc(F)cc1", "delta_h_kcal_per_mol": -30.8}
{"reaction": "C=COC(C=CC#N)c1ccc(F)cc1 + 1,3-butadiene (C=CC=C) → N#CC=CC(OC1CC=CCC1)c1ccc(F)cc1", "delta_h_kcal_per_mol": -39.1}
{"reaction": "C=COC(C=CC#N)c1ccc(F)cc1 + water (O) → C=COC(C=CC(N)=O)c1ccc(F)cc1", "delta_h_kcal_per_mol": -17.8}
{"reaction": "C=COC(C=CC#N)c1ccc(F)cc1 + methane (C) → C=COC(C=C)c1ccc(F)cc1 + acetonitrile (CC#N)", "delta_h_kcal_per_mol": 3.9}
{"reaction": "C=COC(C=CC#N)c1ccc(F)cc1 + nitric acid (O[N+](=O)[O-]) → C=COC(C=CC#N)c1ccc(F)c([N+](=O)[O-])c1 + water (O)", "delta_h_kcal_per_mol": -21.8}
{"reaction": "C=COC(C=CC#N)c1ccc(F)cc1 + bromine (BrBr) → N#CC=CC(OC(Br)CBr)c1ccc(F)cc1", "delta_h_kcal_per_mol": -28.8}
{"reaction": "C=COC(C=CC#N)c1ccc(F)cc1 + bromine (BrBr) → C=COC(c1ccc(F)cc1)C(Br)C(Br)C#N", "delta_h_kcal_per_mol": -20.7}
{"reaction": "C=COC(C=CC#N)c1ccc(F)cc1 + 1,3-butadiene (C=CC=C) → C=COC(c1ccc(F)cc1)C1CC=CCC1C#N", "delta_h_kcal_per_mol": -41.7}
{"reaction": "C=Cc1nccc(C(=O)Cc2nc[nH]c2C(C)(C)C)n1 + chlorine (ClCl) → C=Cc1nc(Cl)cc(C(=O)Cc2nc[nH]c2C(C)(C)C)n1 + hydrogen chloride (Cl)", "delta_h_kcal_per_mol": -31.2}
{"reaction": "C=Cc1nccc(C(=O)Cc2nc[nH]c2C(C)(C)C)n1 + water (O) → C=Cc1nccc(C(O)(O)Cc2nc[nH]c2C(C)(C)C)n1", "delta_h_kcal_per_mol": -9.4}
{"reaction": "C=Cc1nccc(C(=O)Cc2nc[nH]c2C(C)(C)C)n1 + water (O) → CC(C)(C)c1[nH]cnc1CC(=O)c1ccnc(CCO)n1", "delta_h_kcal_per_mol": -9.5}
{"reaction": "C=Cc1nccc(C(=O)Cc2nc[nH]c2C(C)(C)C)n1 + hydrogen chloride (Cl) → CC(C)(C)c1[nH]cnc1CC(=O)c1ccnc(CCCl)n1", "delta_h_kcal_per_mol": -14.7}
{"reaction": "C=Cc1nccc(C(=O)Cc2nc[nH]c2C(C)(C)C)n1 + hydrogen bromide (Br) → CC(C)(C)c1[nH]cnc1CC(=O)c1ccnc(CCBr)n1", "delta_h_kcal_per_mol": -17.3}
{"reaction": "C=Cc1nccc(C(=O)Cc2nc[nH]c2C(C)(C)C)n1 + water (O) → CC(O)c1nccc(C(=O)Cc2nc[nH]c2C(C)(C)C)n1", "delta_h_kcal_per_mol": -12.7}
{"reaction": "C=Cc1nccc(C(=O)Cc2nc[nH]c2C(C)(C)C)n1 + hydrogen bromide (Br) → CC(Br)c1nccc(C(=O)Cc2nc[nH]c2C(C)(C)C)n1", "delta_h_kcal_per_mol": -16.2}
{"reaction": "C=Cc1nccc(C(=O)Cc2nc[nH]c2C(C)(C)C)n1 + hydroxylamine (NO) → C=Cc1nccc(C(Cc2nc[nH]c2C(C)(C)C)=NO)n1 + water (O)", "delta_h_kcal_per_mol": -12.3}
{"reaction": "CC(C)c1ccc(C#N)nc1 + chlorine (ClCl) → CC(CCl)c1ccc(C#N)nc1 + hydrogen chloride (Cl)", "delta_h_kcal_per_mol": -27.7}
{"reaction": "CC(C)c1ccc(C#N)nc1 + water (O) → CC(C)c1ccc(C(N)=O)nc1", "delta_h_kcal_per_mol": -24.3}
{"reaction": "CC(C)c1ccc(C#N)nc1 + chlorine (ClCl) → CC(C)c1cnc(C#N)cc1Cl + hydrogen chloride (Cl)", "delta_h_kcal_per_mol": -27.6}
{"reaction": "CC(C)c1ccc(C#N)nc1 + chlorine (ClCl) → CC(C)c1ccc(C#N)nc1Cl + hydrogen chloride (Cl)", "delta_h_kcal_per_mol": -29.0}
{"reaction": "CC(C)c1ccc(C#N)nc1 + methane (C) → propane (CCC) + Cc1ccc(C#N)nc1", "delta_h_kcal_per_mol": 4.0}
{"reaction": "CC(C)c1ccc(C#N)nc1 + nitric acid (O[N+](=O)[O-]) → CC(C)c1cnc(C#N)c([N+](=O)[O-])c1 + water (O)", "delta_h_kcal_per_mol": -21.9}
{"reaction": "CC(C)c1ccc(C#N)nc1 + nitric acid (O[N+](=O)[O-]) → CC(C)c1cnc(C#N)cc1[N+](=O)[O-] + water (O)", "delta_h_kcal_per_mol": -23.2}
{"reaction": "CC(C)c1ccc(C#N)nc1 + chlorine (ClCl) → CC(C)(Cl)c1ccc(C#N)nc1 + hydrogen chloride (Cl)", "delta_h_kcal_per_mol": -30.0}
{"reaction": "C=Cc1ccc(C(C)C)s1 + 1,3-butadiene (C=CC=C) → CC(C)c1ccc(C2CC=CCC2)s1", "delta_h_kcal_per_mol": -36.8}
{"reaction": "C=Cc1ccc(C(C)C)s1 + bromine (BrBr) → CC(C)c1ccc(C(Br)CBr)s1", "delta_h_kcal_per_mol": -25.3}
{"reaction": "C=Cc1ccc(C(C)C)s1 + hydrogen ([H][H]) → CCc1ccc(C(C)C)s1", "delta_h_kcal_per_mol": -26.9}
{"reaction": "C=Cc1ccc(C(C)C)s1 + nitric acid (O[N+](=O)[O-]) → C=Cc1sc(C(C)C)cc1[N+](=O)[O-] + water (O)", "delta_h_kcal_per_mol": -28.1}
{"reaction": "C=Cc1ccc(C(C)C)s1 + chlorine (ClCl) → C=Cc1cc(Cl)c(C(C)C)s1 + hydrogen chloride (Cl)", "delta_h_kcal_per_mol": -28.5}
{"reaction": "C=Cc1ccc(C(C)C)s1 + chlorine (ClCl) → C=Cc1sc(C(C)C)cc1Cl + hydrogen chloride (Cl)", "delta_h_kcal_per_mol": -28.6}
{"reaction": "C=Cc1ccc(C(C)C)s1 + chlorine (ClCl) → C=Cc1ccc(C(C)CCl)s1 + hydrogen chloride (Cl)", "delta_h_kcal_per_mol": -28.6}
{"reaction": "C=Cc1ccc(C(C)C)s1 + chlorine (ClCl) → C=Cc1ccc(C(C)(C)Cl)s1 + hydrogen chloride (Cl)", "delta_h_kcal_per_mol": -31.0}
{"reaction": "CC(=O)c1cnc(C(F)(F)F)nc1 + hydroxylamine (NO) → CC(=NO)c1cnc(C(F)(F)F)nc1 + water (O)", "delta_h_kcal_per_mol": -11.7}
{"reaction": "CC(=O)c1cnc(C(F)(F)F)nc1 + hydrogen cyanide (C#N) → CC(O)(C#N)c1cnc(C(F)(F)F)nc1", "delta_h_kcal_per_mol": -7.0}
{"reaction": "CC(=O)c1cnc(C(F)(F)F)nc1 + hydrogen ([H][H]) → CC(O)c1cnc(C(F)(F)F)nc1", "delta_h_kcal_per_mol": -14.1}
{"reaction": "CC(=O)c1cnc(C(F)(F)F)nc1 + methane (C) → CC(=O)c1cnc(C)nc1 + fluoroform (FC(F)F)", "delta_h_kcal_per_mol": -2.6}
{"reaction": "CC(=O)c1cnc(C(F)(F)F)nc1 + chlorine (ClCl) → CC(=O)c1cnc(C(F)(F)F)nc1Cl + hydrogen chloride (Cl)", "delta_h_kcal_per_mol": -26.7}
{"reaction": "CC(=O)c1cnc(C(F)(F)F)nc1 + methylamine (CN) → CN=C(C)c1cnc(C(F)(F)F)nc1 + water (O)", "delta_h_kcal_per_mol": -2.2}
{"reaction": "CC(=O)c1cnc(C(F)(F)F)nc1 + nitric acid (O[N+](=O)[O-]) → CC(=O)c1cnc(C(F)(F)F)nc1[N+](=O)[O-] + water (O)", "delta_h_kcal_per_mol": -20.4}
{"reaction": "CC(=O)c1cnc(C(F)(F)F)nc1 + water (O) → CC(O)(O)c1cnc(C(F)(F)F)nc1", "delta_h_kcal_per_mol": -5.1}
{"reaction": "C#CC(C)CCCO + chlorine (ClCl) → C#CC(C)CC(Cl)CO + hydrogen chloride (Cl)", "delta_h_kcal_per_mol": -33.0}
{"reaction": "C#CC(C)CCCO + hydrogen ([H][H]) → C=CC(C)CCCO", "delta_h_kcal_per_mol": -39.6}
{"reaction": "C#CC(C)CCCO → C#CC(C)CCC=O + hydrogen ([H][H])", "delta_h_kcal_per_mol": 15.8}
{"reaction": "C#CC(C)CCCO + methane (C) → C#CC(C)CCC + methanol (CO)", "delta_h_kcal_per_mol": 5.7}
{"reaction": "C#CC(C)CCCO + methane (C) → isopropylacetylene (C#CC(C)C) + 1-propanol (CCCO)", "delta_h_kcal_per_mol": 3.2}
{"reaction": "C#CC(C)CCCO + chlorine (ClCl) → C#CC(CCl)CCCO + hydrogen chloride (Cl)", "delta_h_kcal_per_mol": -27.9}
{"reaction": "C#CC(C)CCCO → C#CC(C)CC=C + water (O)", "delta_h_kcal_per_mol": 8.6}
{"reaction": "CC(CCc1ccccc1)c1ccccc1 + chlorine (ClCl) → CC(c1ccccc1)C(Cl)Cc1ccccc1 + hydrogen chloride (Cl)", "delta_h_kcal_per_mol": -30.2}
{"reaction": "CC(CCc1ccccc1)c1ccccc1 + methane (C) → isopropylbenzene (CC(C)c1ccccc1) + ethylbenzene (CCc1ccccc1)", "delta_h_kcal_per_mol": 4.5}
{"reaction": "CC(CCc1ccccc1)c1ccccc1 + chlorine (ClCl) → ClCC(CCc1ccccc1)c1ccccc1 + hydrogen chloride (Cl)", "delta_h_kcal_per_mol": -28.1}
{"reaction": "CC(CCc1ccccc1)c1ccccc1 + nitric acid (O[N+](=O)[O-]) → CC(CCc1ccccc1)c1ccc([N+](=O)[O-])cc1 + water (O)", "delta_h_kcal_per_mol": -31.2}
{"reaction": "CC(CCc1ccccc1)c1ccccc1 + methane (C) → ethane (CC) + c1ccc(CCCc2ccccc2)cc1", "delta_h_kcal_per_mol": 4.3}
{"reaction": "CC(CCc1ccccc1)c1ccccc1 + chlorine (ClCl) → CC(CCc1ccccc1)c1ccccc1Cl + hydrogen chloride (Cl)", "delta_h_kcal_per_mol": -29.4}
{"reaction": "CC(CCc1ccccc1)c1ccccc1 + chlorine (ClCl) → CC(CCc1ccc(Cl)cc1)c1ccccc1 + hydrogen chloride (Cl)", "delta_h_kcal_per_mol": -29.6}
{"reaction": "CC(CCc1ccccc1)c1ccccc1 + nitric acid (O[N+](=O)[O-]) → CC(CCc1ccccc1)c1ccccc1[N+](=O)[O-] + water (O)", "delta_h_kcal_per_mol": -26.7}